Bond lengths and angles (calculated, isolated molecules, atoms numbered as in the SMILES, hydrogens last)

CC#CCCc1ccc(Cl)cc1:

bond,length (Å)
C1-C2,1.460
C2#C3,1.206
C3-C4,1.462
C4-C5,1.538
C5-C6,1.502
C6:C7,1.394
C7:C8,1.390
C8:C9,1.388
C9-Cl10,1.733
C9:C11,1.388
C11:C12,1.390
C12:C6,1.394
C1-H13,1.089
C1-H14,1.088
C1-H15,1.088
C4-H16,1.091
C4-H17,1.092
C5-H18,1.091
C5-H19,1.090
C7-H20,1.082
C8-H21,1.080
C11-H22,1.080
C12-H23,1.083

angle,value (degrees)
C1-C2-C3,179.5
C2-C3-C4,177.8
C3-C4-C5,112.4
C4-C5-C6,112.4
C5-C6-C7,121.1
C5-C6-C12,120.5
C7-C6-C12,118.4
C6-C7-C8,121.2
C7-C8-C9,119.1
C8-C9-Cl10,119.5
C8-C9-C11,121.0
Cl10-C9-C11,119.4
C9-C11-C12,119.0
C11-C12-C6,121.3

CC#CCCc1ccc([N+](=O)[O-])cc1:

bond,length (Å)
C1-C2,1.460
C2#C3,1.206
C3-C4,1.462
C4-C5,1.538
C5-C6,1.502
C6:C7,1.396
C7:C8,1.387
C8:C9,1.386
C9-N10,1.467
N10=O11,1.223
N10-O12,1.223
C9:C13,1.386
C13:C14,1.388
C14:C6,1.395
C1-H15,1.089
C1-H16,1.088
C1-H17,1.088
C4-H18,1.091
C4-H19,1.092
C5-H20,1.091
C5-H21,1.090
C7-H22,1.082
C8-H23,1.078
C13-H24,1.078
C14-H25,1.081

angle,value (degrees)
C1-C2-C3,179.3
C2-C3-C4,177.6
C3-C4-C5,112.3
C4-C5-C6,112.1
C5-C6-C7,120.2
C5-C6-C14,120.9
C7-C6-C14,118.9
C6-C7-C8,121.1
C7-C8-C9,118.3
C8-C9-N10,118.8
C8-C9-C13,122.2
N10-C9-C13,118.9
C9-N10-O11,117.7
C9-N10-O12,117.7

CC(=O)CCB(O)O:

bond,length (Å)
C1-C2,1.504
C2=O3,1.217
C2-C4,1.509
C4-C5,1.530
C5-B6,1.584
B6-O7,1.358
B6-O8,1.366
C1-H9,1.089
C1-H10,1.085
C1-H11,1.091
C4-H12,1.096
C4-H13,1.093
C5-H14,1.090
C5-H15,1.094
O7-H16,0.968
O8-H17,0.960

angle,value (degrees)
C1-C2-O3,120.9
C1-C2-C4,116.2
O3-C2-C4,122.9
C2-C4-C5,115.8
C4-C5-B6,116.0
C5-B6-O7,123.4
C5-B6-O8,118.0
O7-B6-O8,118.6

CC(=O)CCBr:

bond,length (Å)
C1-C2,1.505
C2=O3,1.211
C2-C4,1.515
C4-C5,1.510
C5-Br6,1.945
C1-H7,1.090
C1-H8,1.090
C1-H9,1.085
C4-H10,1.092
C4-H11,1.092
C5-H12,1.084
C5-H13,1.083

angle,value (degrees)
C1-C2-O3,122.3
C1-C2-C4,116.3
O3-C2-C4,121.4
C2-C4-C5,111.7
C4-C5-Br6,110.3

CC(=O)CCC(C)(C)C:

bond,length (Å)
C1-C2,1.508
C2=O3,1.211
C2-C4,1.514
C4-C5,1.518
C5-C6,1.534
C6-C7,1.527
C6-C8,1.527
C6-C9,1.527
C1-H10,1.090
C1-H11,1.085
C1-H12,1.090
C4-H13,1.094
C4-H14,1.094
C5-H15,1.092
C5-H16,1.092
C7-H17,1.091
C7-H18,1.090
C7-H19,1.091
C8-H20,1.091
C8-H21,1.091
C8-H22,1.090
C9-H23,1.091
C9-H24,1.091
C9-H25,1.091

angle,value (degrees)
C1-C2-O3,121.7
C1-C2-C4,116.1
O3-C2-C4,122.2
C2-C4-C5,113.1
C4-C5-C6,115.7
C5-C6-C7,111.0
C5-C6-C8,111.0
C5-C6-C9,107.6
C7-C6-C8,109.5
C7-C6-C9,108.8
C8-C6-C9,108.8